Conformers, calculated (gas phase, atoms numbered as in the SMILES, hydrogens last, ±0.004 eV):

CC(=O)NCC(=O)/N=C/Cc1ccccc1:

conformer	shape	relative energy (eV)
1	C1-C2-N4-C5 178°; C2-N4-C5-C6 -60°; N4-C5-C6-O7 155°; C5-C6-N8-C9 112°; N8-C9-C10-C11 104°	0.000
2	C1-C2-N4-C5 179°; C2-N4-C5-C6 -172°; N4-C5-C6-O7 -4°; C5-C6-N8-C9 -132°; N8-C9-C10-C11 -111°	0.040
3	C1-C2-N4-C5 178°; C2-N4-C5-C6 -171°; N4-C5-C6-O7 -5°; C5-C6-N8-C9 -134°; N8-C9-C10-C11 -114°	0.042
4	C1-C2-N4-C5 177°; C2-N4-C5-C6 -168°; N4-C5-C6-O7 -4°; C5-C6-N8-C9 -134°; N8-C9-C10-C11 118°	0.060
5	C1-C2-N4-C5 -169°; C2-N4-C5-C6 73°; N4-C5-C6-O7 15°; C5-C6-N8-C9 128°; N8-C9-C10-C11 116°	0.074

CC(=O)NCC(=O)/N=C\Cc1ccccc1:

conformer	shape	relative energy (eV)
1	C1-C2-N4-C5 -168°; C2-N4-C5-C6 70°; N4-C5-C6-O7 19°; C5-C6-N8-C9 108°; N8-C9-C10-C11 -126°	0.000
2	C1-C2-N4-C5 -171°; C2-N4-C5-C6 69°; N4-C5-C6-O7 19°; C5-C6-N8-C9 108°; N8-C9-C10-C11 -126°	0.010
3	C1-C2-N4-C5 169°; C2-N4-C5-C6 -67°; N4-C5-C6-O7 -21°; C5-C6-N8-C9 -109°; N8-C9-C10-C11 -112°	0.017
4	C1-C2-N4-C5 -171°; C2-N4-C5-C6 66°; N4-C5-C6-O7 22°; C5-C6-N8-C9 110°; N8-C9-C10-C11 113°	0.019
5	C1-C2-N4-C5 180°; C2-N4-C5-C6 176°; N4-C5-C6-O7 2°; C5-C6-N8-C9 111°; N8-C9-C10-C11 114°	0.060

C=CC[P@@H]CC#N:

conformer	shape	relative energy (eV)
1	C1-C2-C3-P4 -110°; C2-C3-P4-C5 71°; C3-P4-C5-C6 46°	0.000
2	C1-C2-C3-P4 106°; C2-C3-P4-C5 -53°; C3-P4-C5-C6 -65°	0.021
3	C1-C2-C3-P4 113°; C2-C3-P4-C5 -172°; C3-P4-C5-C6 48°	0.059
4	C1-C2-C3-P4 -105°; C2-C3-P4-C5 -160°; C3-P4-C5-C6 49°	0.073
5	C1-C2-C3-P4 109°; C2-C3-P4-C5 -56°; C3-P4-C5-C6 164°	0.074

CS(=O)(=O)CNC(=O)NCBr:

conformer	shape	relative energy (eV)
1	C1-S2-C5-N6 71°; S2-C5-N6-C7 -93°; C5-N6-C7-O8 -12°; N6-C7-N9-C10 -164°; C7-N9-C10-Br11 79°	0.000
2	C1-S2-C5-N6 -74°; S2-C5-N6-C7 93°; C5-N6-C7-O8 9°; N6-C7-N9-C10 -167°; C7-N9-C10-Br11 82°	0.020
3	C1-S2-C5-N6 -67°; S2-C5-N6-C7 101°; C5-N6-C7-O8 2°; N6-C7-N9-C10 -2°; C7-N9-C10-Br11 -72°	0.075
4	C1-S2-C5-N6 53°; S2-C5-N6-C7 94°; C5-N6-C7-O8 151°; N6-C7-N9-C10 -173°; C7-N9-C10-Br11 80°; hydrogen bond N9-H···O3 1.94 Å	0.081

O=C(NCNc1ccccc1)NC1CCCC1:

conformer	shape	relative energy (eV)
1	O1-C2-N3-C4 18°; C2-N3-C4-N5 61°; N3-C4-N5-C6 53°; C4-N5-C6-C7 42°; O1-C2-N12-C13 -164°	0.000
2	O1-C2-N3-C4 12°; C2-N3-C4-N5 63°; N3-C4-N5-C6 59°; C4-N5-C6-C7 32°; O1-C2-N12-C13 8°	0.016
3	O1-C2-N3-C4 11°; C2-N3-C4-N5 64°; N3-C4-N5-C6 60°; C4-N5-C6-C7 28°; O1-C2-N12-C13 8°	0.017
4	O1-C2-N3-C4 158°; C2-N3-C4-N5 79°; N3-C4-N5-C6 177°; C4-N5-C6-C7 20°; O1-C2-N12-C13 10°	0.089
5	O1-C2-N3-C4 -156°; C2-N3-C4-N5 -80°; N3-C4-N5-C6 -177°; C4-N5-C6-C7 164°; O1-C2-N12-C13 -6°	0.112

Cc1ncnnc1CF:

conformer	shape	relative energy (eV)
1	N6-C7-C8-F9 123°	0.000
2	N6-C7-C8-F9 0°	0.153